# Deprotonation enthalpies of COC(=O)C1CC([N+](=O)[O-])C(=O)O1 (computed, isolated molecules, 298.15 K, from a machine-learned potential, ±2 kJ/mol)

| ion formed | atom | deprotonation enthalpy (kJ/mol) |
| --- | --- | --- |
| COC(=O)C1C[C-]([N+](=O)[O-])C(=O)O1 | C | 1379.6 |
| COC(=O)[C-]1CC([N+](=O)[O-])C(=O)O1 | C | 1467.4 |